Enthalpies of homolysis, computed (gas phase, 298.15 K, from a machine-learned potential, ±0.5 kcal/mol)

C=CC(=C)c1ccc(C)cc1:

bond  radicals formed                enthalpy of homolysis (kcal/mol)
C-H   C=CC(=C)c1[c]cc(C)cc1 + [H]    113.0
C-H   C=CC(=C)c1c[c]c(C)cc1 + [H]    112.4
C-H   [CH]=C(C=C)c1ccc(C)cc1 + [H]   112.1
C-H   [CH]=CC(=C)c1ccc(C)cc1 + [H]   111.3
C-C   [CH]=C + C=[C]c1ccc(C)cc1      105.9
C-C   C=[C]C=C + Cc1cc[c]cc1         104.8
C-C   C=CC(=C)c1cc[c]cc1 + [CH3]     103.3
C-H   C=[C]C(=C)c1ccc(C)cc1 + [H]    100.6
C-H   [CH2]c1ccc(C(=C)C=C)cc1 + [H]  88.5

C=CC(=C)c1ccc(N)cc1:

bond  radicals formed               enthalpy of homolysis (kcal/mol)
C-H   C=CC(=C)c1c[c]c(N)cc1 + [H]   113.1
C-H   C=CC(=C)c1[c]cc(N)cc1 + [H]   112.9
C-H   [CH]=C(C=C)c1ccc(N)cc1 + [H]  112.0
C-H   [CH]=CC(=C)c1ccc(N)cc1 + [H]  111.1
C-C   [CH]=C + C=[C]c1ccc(N)cc1     105.5
C-C   C=[C]C=C + Nc1cc[c]cc1        105.4
C-N   C=CC(=C)c1cc[c]cc1 + [NH2]    104.0
C-H   C=[C]C(=C)c1ccc(N)cc1 + [H]   100.5
N-H   C=CC(=C)c1ccc([NH])cc1 + [H]  90.0